Calculated geometry (gas phase, Å, at the energy minimum)

CP(C)[C@@H]1CCC[C@H]2CCNC[C@@H]2C1, C12H24NP

Rotational constants (GHz): 1.087, 0.349, 0.285

38
CP(C)[C@@H]1CCC[C@H]2CCNC[C@@H]2C1
H -1.7712 0.9341 -2.6286
C -1.2627 1.7499 -0.0202
H -2.0742 2.4674 -0.1650
C 3.7048 0.9865 1.8517
C -1.2745 -1.9653 -1.1675
H -0.5349 -1.0518 1.4695
C -2.4661 0.5424 -1.8809
H -3.4765 -0.6931 -3.3354
H -3.2861 1.2574 -1.7829
H -2.4816 0.0198 0.1844
H 4.4366 -1.6762 0.7107
H 3.5309 -0.7144 -0.4733
C 1.1500 0.2053 0.9298
C -0.8784 1.7334 1.4607
H -1.0664 2.7147 1.8999
C -0.6531 -0.6668 -0.6645
H 2.8840 -2.2560 0.1240
H 0.6727 -1.8588 0.5038
H -1.5461 1.0419 1.9804
H -1.9825 -2.3331 -0.4050
H 3.3533 1.6905 2.6036
P 2.6228 -0.5001 1.8061
H -0.4264 2.1082 -0.6297
H 1.5107 0.6018 -0.0269
N -1.9143 -1.7498 -2.4582
H -2.2573 -2.6283 -2.8213
H 3.7435 1.4877 0.8820
C 3.4401 -1.3619 0.4013
C -1.7468 0.3976 -0.5410
H 0.6568 1.1230 2.8225
C -3.0089 -0.7942 -2.3561
C 0.5761 1.3636 1.7571
C 0.1407 -0.9097 0.6209
H 0.0511 -0.3347 -1.4369
H 4.7130 0.6785 2.1279
H 1.2031 2.2425 1.5943
H -0.4987 -2.7225 -1.2892
H -3.7838 -1.1296 -1.6478

CP(C)[C@@H]1CCC[C@H]2CCNC[C@H]2C1, C12H24NP

Rotational constants (GHz): 1.025, 0.403, 0.318

38
CP(C)[C@@H]1CCC[C@H]2CCNC[C@H]2C1
N -2.2445 -0.2638 2.2229
H 1.9418 -2.5976 1.6349
H 3.4122 -1.8994 -1.9414
H 1.5835 1.2195 -1.3781
H 0.0315 -1.4973 1.0067
H -4.1850 0.0921 1.5583
H -1.0807 0.0627 -2.2693
H -2.5735 -0.5149 3.1447
H 0.5755 1.1297 1.0217
C -1.3621 1.5248 0.1596
C -0.3825 0.6101 0.9174
H -1.0499 -1.0714 -0.2669
H -2.7912 0.0015 -0.4481
C -2.7643 0.9132 0.1511
C 1.0125 0.3734 -1.7780
H -3.3485 1.5515 2.1102
H -3.4622 1.6188 -0.3055
C -0.9023 1.9671 -1.2302
H -1.4395 2.4411 0.7584
H 2.3296 -3.2477 0.0290
H -0.2743 -0.2422 2.8982
H -0.1109 2.7139 -1.1140
H 4.7582 -1.3651 -0.9159
C -3.2206 0.5998 1.5690
H 1.5493 0.0459 -2.6697
H -0.2974 1.3359 -3.1711
C 3.7732 -1.0955 -1.2961
C 1.0204 -0.7811 -0.7645
H 3.6227 -2.7741 1.1479
H 0.9443 -1.7250 -1.3178
C -0.1404 -0.7434 0.2348
H -1.0155 1.3664 2.8330
C -0.3725 0.8903 -2.1773
P 2.6452 -0.8069 0.1276
C 2.6244 -2.5226 0.7902
H -1.7406 2.4831 -1.7068
C -0.9464 0.3935 2.3204
H 3.8806 -0.1865 -1.8853

CSCNS(=O)(=O)c1cccc(N)c1, C8H12N2O2S2

Rotational constants (GHz): 0.861, 0.321, 0.283

26
CSCNS(=O)(=O)c1cccc(N)c1
C 2.7693 0.3224 -0.4446
C -3.8659 -0.2030 2.4896
H 4.0490 -0.9901 -1.5610
S -2.5389 -1.4154 2.3718
C 2.0318 -1.0687 -2.2847
H -4.7081 -0.6993 2.9643
H 3.6082 1.6394 0.8519
C 0.7299 -0.6016 -2.1511
C -1.3808 -0.4598 1.3883
O -1.1282 2.0884 -0.1401
H 2.2686 -1.7842 -3.0592
N -1.9011 -0.2375 0.0449
S -1.1880 0.8878 -0.9084
H -4.1546 0.1320 1.4971
C 1.4624 0.7938 -0.2997
N 3.7689 0.7414 0.4280
H -2.1167 -1.0834 -0.4665
C 0.4682 0.3283 -1.1497
H -1.2110 0.5139 1.8428
O -1.8675 0.8170 -2.1590
H -3.5565 0.6445 3.0965
H 4.7040 0.6617 0.0663
H 1.2199 1.5343 0.4504
C 3.0397 -0.6181 -1.4424
H -0.0586 -0.9218 -2.8154
H -0.4438 -1.0220 1.3900

O=CCSSCOC(F)(F)F, C4H5F3O2S2

Rotational constants (GHz): 1.223, 0.555, 0.454

16
O=CCSSCOC(F)(F)F
F -2.0418 2.7942 -0.2808
H -2.4680 0.5159 -1.0245
O 2.7895 -0.0860 -0.5008
C 2.3746 -1.1767 -0.2034
H -2.4153 -0.5851 0.3795
F -0.1508 2.8531 0.7511
C -0.8917 2.1410 -0.0725
H 1.0206 -0.4623 1.3031
C 1.3422 -1.4036 0.8676
C -1.8225 0.0009 -0.3140
S -0.7646 -1.1080 -1.2614
O -1.0974 0.9349 0.4882
H 2.7192 -2.0874 -0.7229
S -0.0674 -2.3368 0.2025
H 1.7521 -2.0585 1.6405
F -0.2787 2.0644 -1.2522

CC(=O)[C@@H]1CC[C@@H](CF)C1, C8H13FO

Rotational constants (GHz): 2.986, 0.721, 0.657

23
CC(=O)[C@@H]1CC[C@@H](CF)C1
C 0.7752 -0.6900 -0.8675
C -1.0186 0.9538 -1.4391
O -2.1328 0.9075 -0.9644
H -0.8112 -0.2991 3.3752
C 0.9226 -1.3255 0.5173
C -0.7943 1.1854 -2.9119
H -0.0992 -1.9043 3.0970
H 0.0536 -1.2597 -1.4571
C -0.0466 0.8186 0.9048
H -1.7357 1.1249 -3.4487
H 1.8979 -1.0861 0.9438
C -0.0392 -0.8476 2.8357
C 0.2279 0.7499 -0.6016
H 0.9649 1.4918 -0.9123
H -0.3596 2.1765 -3.0505
H 0.8224 -2.4100 0.4910
H -0.9440 1.3931 1.1246
H 0.8004 1.2777 1.4151
C -0.1599 -0.6398 1.3476
H 1.7084 -0.6763 -1.4268
F 1.1917 -0.3821 3.2921
H -0.0825 0.4635 -3.3122
H -1.1413 -1.0222 1.0480

NC(F)(F)N(C(=O)CS(=O)(=O)c1ncn[nH]1)[C@@]1(O)CCCN1, C9H14F2N6O4S

Rotational constants (GHz): 0.427, 0.221, 0.174

36
NC(F)(F)N(C(=O)CS(=O)(=O)c1ncn[nH]1)[C@@]1(O)CCCN1
H -1.5201 -3.0825 1.9376
C 3.9399 -0.0328 -0.7193
N 3.8198 2.0388 -0.6346
C -0.6381 -3.2141 -0.0419
O 1.9463 3.8764 0.4210
H 0.1167 -3.8661 0.3910
F -1.9046 2.4358 0.7827
C -1.8241 -2.9870 0.8939
H 0.4324 -1.4302 0.5814
C 2.6884 1.5182 -0.1335
S 1.3972 2.5549 0.4592
F -3.3312 0.8300 0.5884
N 4.6453 1.0512 -1.0112
N -1.2278 0.4570 -0.1384
H -1.9103 -0.2570 2.3081
C 0.1658 2.4636 -0.8216
H -1.4886 -0.7877 -2.2763
C -0.1305 -1.7978 -0.2770
H 4.0815 3.0088 -0.6951
C -0.4126 1.0724 -1.0433
H 0.6776 2.7335 -1.7421
N 2.7201 0.2035 -0.1699
H -0.5535 3.2311 -0.5581
C -1.4441 -1.0174 -0.3845
O -0.0391 0.4957 -2.0590
O -2.0775 -1.1885 -1.6215
H -0.8641 1.0246 2.4821
H 4.3214 -1.0203 -0.9065
H 0.4832 -1.6829 -1.1625
H -2.6384 -3.6870 0.7183
N -1.8057 0.7474 2.2350
H -3.2361 -1.5390 0.3701
H -0.9740 -3.6469 -0.9822
C -2.0438 1.1000 0.9006
O 0.8938 1.9935 1.6698
N -2.2650 -1.5990 0.6392